**Heats of reaction (computed, gas phase, 298.15 K, from a machine-learned potential, ±1 kcal/mol)**

reaction,type,reaction enthalpy (kcal/mol),ΔG (kcal/mol)
NC(c1ccc([N+](=O)[O-])cc1)C(Cl)c1ccccc1 + Cl -> NC(Cc1ccccc1)c1ccc([N+](=O)[O-])cc1 + ClCl,reverse of the chlorination of a saturated carbon,30.1,29.1